# Geometry (computed, gas phase, Å, at the energy minimum)

6
C2H2BrN
H 0.384 -1.826 0.484
Br 0.374 1.846 1.029
C -0.037 -0.899 0.131
H 0.365 0.792 -1.255
C 0.075 0.466 -0.269
N -1.160 -0.380 -0.120

Structure: Br[C@H]1C=N1

31
C13H16O2
H 0.255 -1.106 3.714
H -1.678 0.627 -1.822
H 0.075 -4.411 -1.704
C 1.835 -1.515 -1.564
C -0.187 -1.353 -0.248
C 0.407 1.443 -0.224
C -0.018 1.765 0.997
H 2.740 -1.048 -1.925
C -0.508 -2.660 -0.606
H 0.804 1.740 2.972
C -0.461 -0.309 3.937
H -1.418 -3.102 -0.226
H 0.811 2.422 -2.096
H -1.320 3.679 -2.249
C 0.331 -3.397 -1.433
C -0.014 2.062 -1.496
H -0.829 -0.788 0.414
O 1.396 0.480 -0.391
C -1.162 1.461 -2.275
C 0.385 1.043 2.236
H -1.067 1.417 -3.348
H 1.144 0.289 2.010
C 0.984 -0.788 -0.740
C -1.311 2.803 -1.620
H 2.167 -3.385 -2.549
C 1.506 -2.820 -1.906
H -0.726 2.575 1.098
H -1.946 2.861 -0.749
O -0.774 0.428 2.777
H -0.037 0.336 4.713
H -1.384 -0.748 4.302

Structure: COC/C=C(\Oc1ccccc1)C1CC1

25
C8H11F5O
H -1.763 -1.072 -0.105
H 0.394 2.359 -0.942
C 0.367 0.231 -1.277
H 1.263 -1.172 0.088
O 0.184 -2.182 -1.369
H -1.666 0.111 2.080
F -1.793 2.632 2.371
C -0.711 2.614 1.547
H 0.089 0.075 2.043
C 1.293 -2.886 -1.593
H -0.530 0.265 -1.900
F 2.298 -2.138 -2.073
C 0.332 -1.053 -0.471
F 1.024 -3.832 -2.474
C -0.777 1.431 0.617
H 1.229 0.230 -1.942
F -0.736 3.777 0.842
F 1.765 -3.473 -0.483
H 0.183 2.625 2.173
H -0.827 -2.008 1.055
C -0.842 -1.081 0.483
C 0.403 1.445 -0.353
C -0.806 0.128 1.413
H 1.337 1.442 0.219
H -1.709 1.531 0.052

Structure: FC(F)[C@@H]1CC[C@@H](OC(F)(F)F)CC1

35
C14H17N3O
C 0.894 -0.974 1.004
H 1.828 -1.606 4.526
H 0.685 0.943 -0.731
C 1.158 -1.213 2.370
H -2.482 -0.835 1.390
H -0.888 2.330 0.154
C -1.433 -0.945 1.613
N -0.788 -0.491 -0.704
C -0.313 0.830 -1.149
C -1.044 -1.209 2.939
O 2.712 -1.608 4.125
H -2.336 1.476 -3.110
C -0.270 0.966 -2.682
H 1.777 -0.894 -0.969
C -1.370 1.972 -3.022
N -1.201 1.908 -0.707
C 3.256 -1.182 0.544
H -2.227 -0.711 -2.184
H -1.178 2.517 -3.944
C 2.500 -1.395 2.811
H -1.804 -1.307 3.705
C 3.535 -1.368 1.913
C -2.158 -0.775 -1.100
H 4.547 -1.518 2.261
N 0.204 -1.319 3.334
H -2.407 -1.791 -0.804
H -0.542 3.588 -1.859
H -2.295 3.428 -1.671
H 4.074 -1.207 -0.162
H -2.882 -0.077 -0.671
C -0.475 -0.784 0.630
H -0.383 0.001 -3.170
H 0.700 1.370 -2.970
C 1.974 -0.991 0.087
C -1.369 2.870 -1.794

Structure: CN(c1ccnc2c(O)cccc12)[C@H]1CCCN1

13
C4H6O3
O 1.304 0.043 1.348
C -1.508 -0.624 -0.231
H 1.251 -0.207 -1.807
H -1.716 -1.207 -1.147
O 1.981 -0.015 0.061
O -2.214 -0.742 0.738
H 0.816 -1.541 -0.701
H -0.565 0.647 1.828
H 0.429 1.881 0.982
C 0.943 -0.460 -0.796
C -0.312 0.294 -0.313
H -0.567 1.104 -0.999
C 0.159 0.826 1.038

Structure: O=CC1COOC1

22
C8H11FO2
C 1.580 1.927 -0.814
H 0.280 2.061 -2.514
H -0.736 0.441 -0.956
H -0.361 2.813 -1.059
C -0.166 -2.421 -0.932
C -0.222 -1.376 0.160
H 0.525 -1.648 0.915
H 0.855 -2.520 -1.297
C -1.718 -0.848 1.922
F -0.967 -2.049 -1.995
H 0.188 -0.007 2.371
C 0.548 2.651 -1.638
O -1.524 -1.451 0.720
O 2.683 2.400 -0.614
C 0.067 -0.008 -0.386
H 2.041 0.153 0.343
H -0.530 -3.374 -0.551
H -1.166 0.215 3.609
H -2.741 -0.988 2.238
C -0.834 -0.183 2.664
H 0.958 3.606 -1.952
C 1.242 0.606 -0.235

Structure: C=CO[C@H](/C=C/C(C)=O)CF